**Conformers (calculated, gas phase, atoms numbered as in the SMILES, hydrogens last, machine-learned potential, ±0.4 kJ/mol)**

FC[C@H]1C=C[C@@H]([SiH3])C=C1:

conformer: shape, energy above the lowest (kJ/mol)
1: F1-C2-C3-C4 62°, 0.00
2: F1-C2-C3-C4 -63°, 3.89

FC[C@H]1C=C[C@@H](c2ccc(C(F)(F)F)cc2)C=C1:

1: F1-C2-C3-C4 -63°; C5-C6-C7-C8 62°; C9-C10-C11-F12 30°, 0.00
2: F1-C2-C3-C4 173°; C5-C6-C7-C8 64°; C9-C10-C11-F12 -174°, 1.33

FC[C@H]1C=C[C@@H](c2ccc(Cl)cc2)C=C1:

1: F1-C2-C3-C4 -63°; C5-C6-C7-C8 62°, 0.00
2: F1-C2-C3-C4 63°; C5-C6-C7-C8 61°, 0.95

FC[C@H]1C=C[C@@H](c2ccco2)C=C1:

1: F1-C2-C3-C4 173°; C5-C6-C7-C8 -117°, 0.00
2: F1-C2-C3-C4 -63°; C5-C6-C7-C8 63°, 3.98
3: F1-C2-C3-C4 -63°; C5-C6-C7-C8 -117°, 7.38